Computed conformers (isolated molecules, atoms numbered as in the SMILES, hydrogens last, from a machine-learned potential, ±0.1 kcal/mol)

C#CCC(=O)c1cccc(C(=O)OC)c1:

conformer  shape                                                                              energy above the lowest (kcal/mol)
1          C2-C3-C4-O5 116°; C3-C4-C6-C7 176°; C9-C10-C11-O12 -1°; C10-C11-O13-C14 -180°      0.00
2          C2-C3-C4-O5 -114°; C3-C4-C6-C7 -174°; C9-C10-C11-O12 -178°; C10-C11-O13-C14 -180°  0.05
3          C2-C3-C4-O5 -115°; C3-C4-C6-C7 4°; C9-C10-C11-O12 1°; C10-C11-O13-C14 180°         0.30
4          C2-C3-C4-O5 113°; C3-C4-C6-C7 2°; C9-C10-C11-O12 0°; C10-C11-O13-C14 179°          0.32
5          C2-C3-C4-O5 0°; C3-C4-C6-C7 180°; C9-C10-C11-O12 -180°; C10-C11-O13-C14 180°       0.72

Nc1ccc(/C=C(/O)CCl)cc1:

conformer  shape                                                                          energy above the lowest (kcal/mol)
1          H13-N1-C2-C3 157°; C4-C5-C6-C7 -142°; C6-C7-O8-H18 8°; C6-C7-C9-Cl10 -105°     0.00
2          H13-N1-C2-C3 -157°; C4-C5-C6-C7 -138°; C6-C7-O8-H18 -153°; C6-C7-C9-Cl10 133°  0.12
3          H13-N1-C2-C3 156°; C4-C5-C6-C7 -137°; C6-C7-O8-H18 -153°; C6-C7-C9-Cl10 133°   0.16

C(#CC1CCC1)C[C@@H]1CO1:

conformer  shape             energy above the lowest (kcal/mol)
1          C1-C7-C8-C9 -95°  0.00
2          C1-C7-C8-C9 -95°  0.00
3          C1-C7-C8-C9 -95°  0.01
4          C1-C7-C8-C9 -95°  0.02
5          C1-C7-C8-C9 150°  0.64

Cc1ccccc1C(=O)N[C@@H]1CC[C@@H]2S[C@@H]21:

conformer  shape                                                        energy above the lowest (kcal/mol)
1          C6-C7-C8-O9 141°; C7-C8-N10-C11 -174°; C8-N10-C11-C12 -164°  0.00
2          C6-C7-C8-O9 47°; C7-C8-N10-C11 -172°; C8-N10-C11-C12 -147°   1.14
3          C6-C7-C8-O9 37°; C7-C8-N10-C11 176°; C8-N10-C11-C12 -103°    1.26
4          C6-C7-C8-O9 -39°; C7-C8-N10-C11 -171°; C8-N10-C11-C12 -165°  1.35
5          C6-C7-C8-O9 -116°; C7-C8-N10-C11 25°; C8-N10-C11-C12 -165°   3.56

Cc1ccccc1C(=O)N[C@@H]1CC[C@H]2S[C@@H]12:

conformer  shape                                                        energy above the lowest (kcal/mol)
1          C6-C7-C8-O9 -137°; C7-C8-N10-C11 177°; C8-N10-C11-C12 -79°   0.00
2          C6-C7-C8-O9 136°; C7-C8-N10-C11 179°; C8-N10-C11-C12 -82°    0.06
3          C6-C7-C8-O9 136°; C7-C8-N10-C11 179°; C8-N10-C11-C12 -116°   0.36
4          C6-C7-C8-O9 43°; C7-C8-N10-C11 180°; C8-N10-C11-C12 -174°    0.59
5          C6-C7-C8-O9 -37°; C7-C8-N10-C11 -175°; C8-N10-C11-C12 -172°  0.78

C=C(C)C[SiH2][S@@](C)=O:

conformer  shape                                                      energy above the lowest (kcal/mol)
1          C1-C2-C4-Si5 91°; C2-C4-Si5-S6 -66°; C4-Si5-S6-C7 -162°    0.00
2          C1-C2-C4-Si5 -78°; C2-C4-Si5-S6 -55°; C4-Si5-S6-C7 -167°   0.37
3          C1-C2-C4-Si5 -98°; C2-C4-Si5-S6 80°; C4-Si5-S6-C7 -87°     0.45
4          C1-C2-C4-Si5 90°; C2-C4-Si5-S6 165°; C4-Si5-S6-C7 -167°    0.72
5          C1-C2-C4-Si5 -102°; C2-C4-Si5-S6 -73°; C4-Si5-S6-C7 -160°  0.76